Proton affinities (computed, isolated molecules, 298.15 K, machine-learned potential, ±2 kJ/mol)

NCc1ccccc1F:

{"ion_formed": "[NH3+]Cc1ccccc1F", "atom": "N", "proton_affinity_kj_per_mol": 923.5}

Nc1ccccc1C=O:

{"ion_formed": "[NH3+]c1ccccc1C=O", "atom": "N", "proton_affinity_kj_per_mol": 885.9}
{"ion_formed": "Nc1ccccc1C=[OH+]", "atom": "O", "proton_affinity_kj_per_mol": 853.0}

Nc1ccccc1Cl:

{"ion_formed": "[NH3+]c1ccccc1Cl", "atom": "N", "proton_affinity_kj_per_mol": 868.8}

Nc1ccccc1N:

{"ion_formed": "Nc1ccccc1[NH3+]", "atom": "N", "proton_affinity_kj_per_mol": 904.3}